Geometry and vibrations (computed, isolated molecules, Å, at the energy minimum)

**N=C(CS)OCc1ccco1, C7H9NO2S**

Frequencies (harmonic, cm-1): 34, 46, 72, 91, 174, 191, 246, 275, 306, 376, 471, 543, 612, 637, 652, 749, 758, 776, 821, 842, 880, 889, 900, 902, 940, 999, 1005, 1026, 1035, 1108, 1112, 1187, 1217, 1253, 1255, 1267, 1328, 1374, 1417, 1436, 1456, 1480, 1541, 1643, 1715, 2707, 3079, 3098, 3133, 3161, 3261, 3276, 3291, 3488
Zero-point energy: 96.5 kcal/mol
Entropy at 298.15 K (vibrations below 60 cm^-1 counted as 60): 437.2 J/(mol K)
Rotational constants (GHz): 2.268, 0.429, 0.409

20
C7H9NO2S
H 1.3335 2.2216 3.3750
C -0.9456 0.4086 1.8411
C -0.4010 1.2262 0.9046
H 1.0328 -0.8586 -3.3514
S 0.8197 -3.0871 -2.6301
C -0.2803 0.7067 3.0718
H -0.4483 0.2611 4.0358
O 0.2865 0.6296 -1.3425
H 1.9949 -1.1091 -1.9138
H -1.7108 -0.3235 1.6564
N -1.1168 -1.1628 -1.0726
H -1.6472 1.1312 -0.8025
H -0.4273 2.4365 -0.8288
O 0.5621 2.0134 1.4702
C -0.6285 1.4074 -0.5459
C 1.0270 -1.3170 -2.3631
H -1.1749 -2.1363 -1.3611
C 0.6183 1.6803 2.7843
C -0.0518 -0.6604 -1.5337
H 1.1577 -3.4677 -1.3936

**N=C(C[N+](=O)[O-])OCc1cccs1, C7H8N2O3S**

Frequencies (harmonic, cm-1): 25, 35, 36, 68, 86, 167, 174, 252, 278, 354, 424, 445, 511, 545, 571, 597, 638, 697, 709, 720, 764, 777, 859, 874, 882, 908, 927, 946, 1001, 1004, 1026, 1065, 1099, 1107, 1206, 1220, 1260, 1309, 1320, 1379, 1399, 1409, 1429, 1465, 1473, 1492, 1579, 1614, 1730, 3095, 3106, 3156, 3191, 3219, 3233, 3255, 3523
Zero-point energy: 96.7 kcal/mol
Entropy at 298.15 K (vibrations below 60 cm^-1 counted as 60): 466.6 J/(mol K)
Rotational constants (GHz): 1.809, 0.312, 0.297

21
C7H8N2O3S
S -2.6811 -1.4670 -0.4873
H -3.5528 1.0617 1.9113
C -1.6942 -0.0648 -0.6288
H -0.8639 -0.5367 -2.5453
H 2.7971 -1.5154 -0.6605
N 1.1863 1.2983 -0.1085
H -0.3776 1.0413 -1.8792
C 2.4823 -0.8426 0.1277
O 3.5509 0.6428 1.5432
H 1.8839 1.6526 0.5381
C -0.6045 0.0058 -1.6408
O 4.7144 -0.2472 -0.0587
H -4.3667 -1.3496 1.2662
C -2.0467 0.8785 0.2982
H 2.1210 -1.3983 0.9897
C -3.5668 -0.7925 0.8090
C -3.1246 0.4620 1.1237
O 0.6012 -0.6453 -1.1799
H -1.5334 1.8238 0.3817
N 3.6841 -0.0898 0.5720
C 1.3911 0.0825 -0.3720

**N=C(C[SiH3])OCB(O)O, C3H10BNO3Si**

Frequencies (harmonic, cm-1): 24, 51, 72, 110, 140, 180, 251, 278, 326, 434, 445, 519, 533, 589, 615, 645, 713, 783, 806, 828, 854, 861, 882, 934, 941, 964, 968, 1019, 1044, 1138, 1143, 1182, 1195, 1290, 1326, 1420, 1433, 1455, 1472, 1483, 1678, 2259, 2264, 2275, 3043, 3067, 3127, 3137, 3516, 3536, 3850
Zero-point energy: 90.2 kcal/mol
Entropy at 298.15 K (vibrations below 60 cm^-1 counted as 60): 432.3 J/(mol K)
Rotational constants (GHz): 3.693, 0.588, 0.540

19
C3H10BNO3Si
C -0.4256 0.2131 -0.4191
H 0.5185 -0.5886 1.8583
H -2.2383 -0.3067 -0.3250
Si -0.8872 2.9740 -0.3719
B 1.1335 -2.3623 0.6661
O 0.0330 -2.9602 0.1629
H -0.6808 -2.2972 0.1024
H 2.1944 -0.5097 1.3009
O 2.2528 -3.0904 0.9389
O 0.8535 0.0917 -0.0682
N -1.3282 -0.5696 0.0342
H 0.2636 1.4940 -1.9614
H -1.4813 1.2027 -1.9822
H -2.1072 2.8436 0.4468
H -1.0512 4.0891 -1.3225
C -0.6213 1.3772 -1.3367
H 0.2707 3.2297 0.5016
C 1.1880 -0.8091 1.0231
H 2.1129 -4.0215 0.7517